## Calculated reaction enthalpies from bond strengths (gas phase, 298.15 K, bond dissociation enthalpies in kcal/mol, ±0.6 kcal/mol)

COCN(C)c1nn[nH]c1OC(F)(F)F + C → COCN(C)C + FC(F)(F)Oc1cnn[nH]1: ΔH 9.1 kcal/mol
  broken: N-C in COCN(C)c1nn[nH]c1OC(F)(F)F 105.1, C-H in C 104.7
  formed: N-C in COCN(C)C 79.8, C-H in FC(F)(F)Oc1cnn[nH]1 120.9